Relaxed molecules, calculated positions (Å). Atoms in the order of the SMILES, hydrogens last

## COCCC(=O)/N=C\C(N)=O

C1: at (-1.583, -0.790, 1.477)
O2: at (-0.952, -0.749, 0.215)
C3: at (0.060, -1.720, 0.087)
C4: at (0.735, -1.484, -1.254)
C5: at (1.328, -0.096, -1.258)
O6: at (2.413, 0.156, -0.773)
N7: at (0.567, 0.861, -1.927)
C8: at (-0.102, 1.785, -1.379)
C9: at (-0.295, 2.057, 0.097)
N10: at (0.794, 1.922, 0.880)
O11: at (-1.388, 2.421, 0.487)
H12: at (-0.852, -0.657, 2.280)
H13: at (-2.099, -1.742, 1.624)
H14: at (-2.296, 0.028, 1.502)
H15: at (0.790, -1.617, 0.898)
H16: at (-0.362, -2.729, 0.129)
H17: at (0.006, -1.590, -2.055)
H18: at (1.544, -2.200, -1.389)
H19: at (-0.667, 2.459, -2.016)
H20: at (0.690, 2.106, 1.861)
H21: at (1.668, 1.583, 0.512)

## COc1ccc(C[C@@](O)(C#N)C(F)F)cc1

C1: at (-1.431, 2.262, -3.774)
O2: at (-0.315, 1.424, -3.534)
C3: at (-0.294, 0.749, -2.358)
C4: at (0.808, -0.083, -2.157)
C5: at (0.915, -0.816, -0.986)
C6: at (-0.064, -0.737, 0.010)
C7: at (0.096, -1.491, 1.301)
C8: at (0.824, -0.643, 2.359)
O9: at (2.072, -0.179, 1.915)
C10: at (-0.033, 0.497, 2.768)
N11: at (-0.702, 1.392, 3.065)
C12: at (1.136, -1.465, 3.612)
F13: at (-0.022, -1.876, 4.177)
F14: at (1.836, -2.564, 3.267)
C15: at (-1.156, 0.096, -0.209)
C16: at (-1.282, 0.836, -1.382)
H17: at (-1.266, 2.708, -4.748)
H18: at (-1.503, 3.049, -3.020)
H19: at (-2.358, 1.687, -3.789)
H20: at (1.560, -0.148, -2.929)
H21: at (1.766, -1.472, -0.846)
H22: at (0.696, -2.386, 1.148)
H23: at (-0.870, -1.791, 1.703)
H24: at (1.951, 0.204, 1.038)
H25: at (1.711, -0.895, 4.339)
H26: at (-1.928, 0.178, 0.546)
H27: at (-2.146, 1.467, -1.515)

## CC#Cc1cccc(/C=C/COC)c1

C1: at (-0.127, 2.313, 5.438)
C2: at (-0.033, 2.136, 3.993)
C3: at (0.049, 1.989, 2.796)
C4: at (0.150, 1.815, 1.379)
C5: at (0.698, 2.819, 0.578)
C6: at (0.784, 2.637, -0.797)
C7: at (0.333, 1.464, -1.384)
C8: at (-0.211, 0.442, -0.598)
C9: at (-0.688, -0.827, -1.161)
C10: at (-0.511, -1.264, -2.412)
C11: at (-1.048, -2.571, -2.905)
O12: at (-0.039, -3.420, -3.420)
C13: at (0.826, -3.893, -2.411)
C14: at (-0.302, 0.637, 0.780)
H15: at (0.291, 1.454, 5.959)
H16: at (-1.164, 2.427, 5.747)
H17: at (0.421, 3.200, 5.751)
H18: at (1.045, 3.734, 1.036)
H19: at (1.200, 3.420, -1.416)
H20: at (0.394, 1.347, -2.457)
H21: at (-1.231, -1.466, -0.470)
H22: at (0.050, -0.681, -3.133)
H23: at (-1.593, -3.076, -2.098)
H24: at (-1.737, -2.409, -3.734)
H25: at (0.263, -4.406, -1.624)
H26: at (1.506, -4.597, -2.881)
H27: at (1.400, -3.084, -1.955)
H28: at (-0.728, -0.138, 1.403)

## C=C[C@@H](S/C=C\S)[S@@](C)=O

C1: at (0.047, -2.263, -1.737)
C2: at (-0.798, -1.775, -0.830)
C3: at (-0.443, -0.862, 0.295)
S4: at (1.261, -0.279, 0.258)
C5: at (1.382, 0.340, 1.892)
C6: at (2.029, 1.468, 2.211)
S7: at (2.791, 2.614, 1.142)
S8: at (-1.624, 0.559, 0.377)
C9: at (-1.394, 1.177, -1.292)
O10: at (-2.974, -0.053, 0.420)
H11: at (-0.312, -2.913, -2.521)
H12: at (1.106, -2.045, -1.716)
H13: at (-1.853, -2.017, -0.872)
H14: at (-0.626, -1.355, 1.253)
H15: at (0.957, -0.274, 2.675)
H16: at (2.119, 1.743, 3.253)
H17: at (2.422, 2.018, 0.000)
H18: at (-1.698, 0.409, -2.000)
H19: at (-0.354, 1.463, -1.436)
H20: at (-2.039, 2.047, -1.376)

## Nc1ccc([C@@H]2C[C@@H]2C(=O)O)cc1

N1: at (3.654, 1.618, 0.543)
C2: at (2.473, 0.953, 0.201)
C3: at (1.751, 1.325, -0.934)
C4: at (0.604, 0.631, -1.296)
C5: at (0.149, -0.451, -0.548)
C6: at (-1.061, -1.218, -0.951)
C7: at (-2.274, -0.539, -1.489)
C8: at (-2.346, -1.168, -0.124)
C9: at (-2.373, -0.264, 1.042)
O10: at (-2.128, 0.914, 1.035)
O11: at (-2.694, -0.930, 2.176)
C12: at (0.881, -0.822, 0.580)
C13: at (2.026, -0.134, 0.953)
H14: at (3.880, 1.570, 1.522)
H15: at (3.698, 2.567, 0.211)
H16: at (2.088, 2.161, -1.532)
H17: at (0.054, 0.938, -2.175)
H18: at (-0.866, -2.207, -1.344)
H19: at (-2.828, -1.012, -2.284)
H20: at (-2.268, 0.540, -1.484)
H21: at (-2.871, -2.101, 0.005)
H22: at (-2.669, -0.273, 2.883)
H23: at (0.542, -1.657, 1.181)
H24: at (2.578, -0.437, 1.833)

## C=C[C@@H](N/C=C\[C@@H]1CO1)Oc1ccccc1

C1: at (1.525, 2.519, 2.539)
C2: at (1.306, 1.208, 2.507)
C3: at (1.103, 0.392, 1.262)
N4: at (-0.077, -0.417, 1.370)
C5: at (-1.300, 0.229, 1.505)
C6: at (-2.497, -0.274, 1.170)
C7: at (-2.753, -1.600, 0.569)
C8: at (-2.314, -2.855, 1.192)
O9: at (-1.634, -2.340, 0.039)
O10: at (1.081, 1.297, 0.162)
C11: at (1.093, 0.777, -1.100)
C12: at (0.854, 1.695, -2.123)
C13: at (0.863, 1.283, -3.445)
C14: at (1.105, -0.052, -3.767)
C15: at (1.339, -0.961, -2.747)
C16: at (1.337, -0.558, -1.412)
H17: at (1.665, 3.027, 3.482)
H18: at (1.566, 3.102, 1.632)
H19: at (1.261, 0.630, 3.421)
H20: at (1.948, -0.290, 1.149)
H21: at (-0.126, -1.203, 0.737)
H22: at (-1.241, 1.214, 1.948)
H23: at (-3.368, 0.337, 1.356)
H24: at (-3.628, -1.658, -0.068)
H25: at (-1.745, -2.798, 2.111)
H26: at (-2.866, -3.768, 1.017)
H27: at (0.662, 2.725, -1.857)
H28: at (0.678, 2.004, -4.228)
H29: at (1.106, -0.375, -4.797)
H30: at (1.522, -2.000, -2.977)
H31: at (1.529, -1.293, -0.645)

## CCC(=O)CCC(=O)c1ccc(C#N)cc1

C1: at (0.251, -4.517, 1.778)
C2: at (0.949, -3.196, 2.039)
C3: at (0.068, -1.996, 1.810)
O4: at (-1.043, -2.082, 1.335)
C5: at (0.635, -0.651, 2.226)
C6: at (0.055, 0.476, 1.398)
C7: at (0.508, 0.379, -0.042)
O8: at (1.271, -0.495, -0.399)
C9: at (0.003, 1.387, -1.026)
C10: at (0.452, 1.304, -2.346)
C11: at (0.015, 2.212, -3.294)
C12: at (-0.883, 3.218, -2.923)
C13: at (-1.340, 4.161, -3.902)
N14: at (-1.709, 4.924, -4.692)
C15: at (-1.338, 3.308, -1.608)
C16: at (-0.893, 2.393, -0.664)
H17: at (0.933, -5.349, 1.942)
H18: at (-0.608, -4.638, 2.435)
H19: at (-0.113, -4.562, 0.755)
H20: at (1.815, -3.064, 1.384)
H21: at (1.339, -3.137, 3.059)
H22: at (1.722, -0.674, 2.151)
H23: at (0.385, -0.510, 3.279)
H24: at (-1.036, 0.432, 1.420)
H25: at (0.346, 1.451, 1.793)
H26: at (1.144, 0.517, -2.606)
H27: at (0.359, 2.154, -4.316)
H28: at (-2.035, 4.088, -1.335)
H29: at (-1.254, 2.467, 0.350)